Computed enthalpies of isomers of C14H26N6O4 (isolated molecules, 298.15 K, machine-learned potential, ±1 kcal/mol)

| isomer | ΔH relative to the lowest isomer listed (kcal/mol) |
| --- | --- |
| C[C@@H]1N[C@@H](C=O)[C@@]2([N+](=O)[O-])[C@H](N1)[C@@H](N(C)C)[C@H](CN)C[C@@H]2/C=N/O | 91.2 |
| COC(=O)[C@@H]1[C@@H](NN)C[C@@H]1C(=O)N[C@@H]1C[C@]2(N)O[C@H](CN)C[C@@H]2N1 | 0.0 |